Conformers (calculated, isolated molecules, atoms numbered as in the SMILES, hydrogens last, from a machine-learned potential, ±0.4 kJ/mol)

**C=CO[C@@H](F)/C=C\c1ccc(F)cc1**

{"conformer": "1", "shape": "C1-C2-O3-C4 -9°; C2-O3-C4-F5 74°; O3-C4-C6-C7 102°; C6-C7-C8-C9 144°", "delta_e_kj_per_mol": 0.00}
{"conformer": "2", "shape": "C1-C2-O3-C4 177°; C2-O3-C4-F5 73°; O3-C4-C6-C7 99°; C6-C7-C8-C9 143°", "delta_e_kj_per_mol": 2.18}
{"conformer": "3", "shape": "C1-C2-O3-C4 179°; C2-O3-C4-F5 70°; O3-C4-C6-C7 147°; C6-C7-C8-C9 38°", "delta_e_kj_per_mol": 2.43}

**C=CO[C@@H](F)/C=C\c1ccc(N)cc1**

{"conformer": "1", "shape": "C1-C2-O3-C4 -12°; C2-O3-C4-F5 74°; O3-C4-C6-C7 147°; C6-C7-C8-C9 35°; C10-C11-N12-H23 -158°", "delta_e_kj_per_mol": 0.00}
{"conformer": "2", "shape": "C1-C2-O3-C4 -178°; C2-O3-C4-F5 71°; O3-C4-C6-C7 148°; C6-C7-C8-C9 -146°; C10-C11-N12-H23 -26°", "delta_e_kj_per_mol": 2.32}
{"conformer": "3", "shape": "C1-C2-O3-C4 172°; C2-O3-C4-F5 72°; O3-C4-C6-C7 99°; C6-C7-C8-C9 -36°; C10-C11-N12-H23 26°", "delta_e_kj_per_mol": 2.45}
{"conformer": "4", "shape": "C1-C2-O3-C4 -176°; C2-O3-C4-F5 71°; O3-C4-C6-C7 101°; C6-C7-C8-C9 145°; C10-C11-N12-H23 -158°", "delta_e_kj_per_mol": 2.50}
{"conformer": "5", "shape": "C1-C2-O3-C4 179°; C2-O3-C4-F5 70°; O3-C4-C6-C7 148°; C6-C7-C8-C9 35°; C10-C11-N12-H23 -158°", "delta_e_kj_per_mol": 2.64}